Bond strengths (computed, gas phase, 298.15 K, ±1.5 kJ/mol):

N=CCl:

bond,radicals formed,bond dissociation enthalpy (kJ/mol)
C-H,N=[C]Cl + [H],413.8
N-H,[N]=CCl + [H],401.3
C-Cl,[CH]=N + [Cl],360.9

N=CF:

bond,radicals formed,bond dissociation enthalpy (kJ/mol)
C-F,[CH]=N + [F],497.7
C-H,N=[C]F + [H],429.2
N-H,[N]=CF + [H],420.6

N=CO:

bond,radicals formed,bond dissociation enthalpy (kJ/mol)
C-O,[CH]=N + [OH],452.5
O-H,N=C[O] + [H],428.6
C-H,N=[C]O + [H],427.9
N-H,[N]=CO + [H],417.3